Computed proton affinities of c1scc2c1CCSC2 (gas phase, 298.15 K, from a machine-learned potential, ±2 kJ/mol)

| ion formed | atom | proton affinity (kJ/mol) |
| --- | --- | --- |
| c1scc2c1CC[SH+]C2 | S | 848.4 |